Reaction enthalpies from bond strengths, calculated (gas phase, 298.15 K, bond dissociation enthalpies in kJ/mol, machine-learned potential, ±1.9 kJ/mol):

C1CC2CC2C1 + C (methane) -> CC12CCCC1C2 + [H][H] (hydrogen): ΔH 40 kJ/mol
  broken: C-H in C1CC2CC2C1 457, C-H in C (methane) 438
  formed: C-C in CC12CCCC1C2 420, H-H in [H][H] (hydrogen) 435

NC1CCCC(F)C1 + O (water) -> NC1CCCC(O)C1 + F (hydrogen fluoride): ΔH 0 kJ/mol
  broken: C-F in NC1CCCC(F)C1 482, O-H in O (water) 496
  formed: C-O in NC1CCCC(O)C1 408, F-H in F (hydrogen fluoride) 570